**Reaction enthalpies from bond strengths, computed (gas phase, 298.15 K, bond dissociation enthalpies in kcal/mol, from a machine-learned potential, ±0.5 kcal/mol)**

CC#CCC(=N)OCc1ccccc1 + N → CN + C#CCC(=N)OCc1ccccc1; broken C-C in CC#CCC(=N)OCc1ccccc1 126.2, N-H in N 107.2; formed C-N in CN 84.2, C-H in C#CCC(=N)OCc1ccccc1 133.6; ΔH 233.4 - 217.8 = 15.6 kcal/mol

CC#CCOC(=N)CC(N)=O + [H][H] → N=C(O)CC(N)=O + CC#CC; broken O-C in CC#CCOC(=N)CC(N)=O 67.4, H-H in [H][H] 104.1; formed O-H in N=C(O)CC(N)=O 101.4, C-H in CC#CC 90.8; ΔH 171.5 - 192.2 = -20.7 kcal/mol

CC#CCOC(C)=N + S → CC(=N)OCS + C#CC; broken C-C in CC#CCOC(C)=N 121.1, S-H in S 90.9; formed C-S in CC(=N)OCS 74.9, C-H in C#CC 133.4; ΔH 212.0 - 208.3 = 3.7 kcal/mol